**Enthalpies of isomers (computed, isolated molecules, 298.15 K)**

C5H5FO4 (±0.8 kJ/mol):

isomer: ΔH relative to the lowest isomer listed (kJ/mol)
O=C(O)[C@@H]1C[C@@H](F)OC1=O: 0
O=C(O)[C@@H]1C[C@H](F)OC1=O: 9

C14H21NOS2 (±3 kJ/mol):

C=Cc1oc([C@@H](C)CSC)c2c1CCSCNC2: 106
CCc1cc(O[C@@]23CSCC[C@H]2CCCN3)cs1: 0

C4H3N3O5 (±2 kJ/mol):

O=C1CC(=O)N([N+](=O)[O-])C(=O)N1: 0
COC(=O)c1noc([N+](=O)[O-])n1: 211
O=C[C@@H](O)OC(=O)c1nnno1: 23
O=[N+]([O-])Nc1ccc([N+](=O)[O-])o1: 431

C16H16O2 (±1.2 kJ/mol):

C=CO[C@@H](/C=C/Cc1ccccc1)c1ccco1: 0
C=CO[C@@H](/C=C\Cc1ccccc1)c1ccco1: 8

C10H11F3N2O5 (±1.3 kJ/mol):

CC(=O)c1onnc1O[C@@]1(C(C)C)O[C@@H]1OC(F)(F)F: 1
CC(=O)c1onnc1O[C@@]1(C(C)C)O[C@H]1OC(F)(F)F: 0

C13H16O2S (±1.1 kJ/mol):

C=C[C@@H](S/C=C/CO)c1ccc(OC)cc1: 3
C=C[C@@H](S/C=C\CO)c1ccc(OC)cc1: 0

C6H9FO2 (±0.8 kJ/mol):

CCCC(=O)/C=C(/O)F: 57
CCCC(=O)/C=C(\O)F: 0

C14H15NO2 (±3 kJ/mol):

OC[C@@H](COc1ccccc1)c1ccncc1: 38
N#Cc1ccc([C@@H](CC2CCC2)C(=O)O)cc1: 0
N=C(Cc1ccco1)OCCc1ccccc1: 55
c1ccc(COCOCc2ccncc2)cc1: 67
COc1ccc([C@@H]2CC[C@@H](CC#N)C2=O)cc1: 27
CO/C(Cc1ccccc1)=N/Cc1ccco1: 92
C/N=C(/Cc1ccc(OC)cc1)c1ccco1: 128
Cc1ccc(CC(=N)OCc2ccco2)cc1: 50